Bond strengths (calculated, gas phase, 298.15 K, from a machine-learned potential, ±0.6 kcal/mol)

CC(=O)c1cccc(C(=O)OCN)c1

bond: radicals formed | bond dissociation enthalpy (kcal/mol)
- C-C: methyl radical, [CH3] + NCOC(=O)c1cccc([C]=O)c1 | 85.6
- C-C: acetyl radical, C[C]=O + NCOC(=O)c1c[c]ccc1 | 98.1
- C-C: CC(=O)c1c[c]ccc1 + NCO[C]=O | 107.9
- C-O: CC(=O)c1cccc([C]=O)c1 + NC[O] | 101.6
- C-O: CC(=O)c1cccc(C([O])=O)c1 + [CH2]N | 89.3
- C-N: [CH2]OC(=O)c1cccc(C(C)=O)c1 + amino radical, [NH2] | 92.0
- C-H: [CH2]C(=O)c1cccc(C(=O)OCN)c1 + hydrogen atom, [H] | 98.0
- C-H: CC(=O)c1[c]ccc(C(=O)OCN)c1 + hydrogen atom, [H] | 113.8
- C-H: CC(=O)c1c[c]cc(C(=O)OCN)c1 + hydrogen atom, [H] | 113.0
- C-H: CC(=O)c1cc[c]c(C(=O)OCN)c1 + hydrogen atom, [H] | 113.9
- C-H: CC(=O)c1cccc(C(=O)O[CH]N)c1 + hydrogen atom, [H] | 98.6
- N-H: CC(=O)c1cccc(C(=O)OC[NH])c1 + hydrogen atom, [H] | 105.2
- C-H: CC(=O)c1[c]c(C(=O)OCN)ccc1 + hydrogen atom, [H] | 114.0

O=C(O)OCC1CC1

- C-O: O=[C]OCC1CC1 + hydroxyl radical, [OH] | 111.6
- C-O: O=[C]O + [O]CC1CC1 | 101.8
- C-O: [O]C(=O)O + [CH2]C1CC1 | 87.9
- C-C: [CH2]OC(=O)O + [CH]1CC1 | 99.8
- O-H: [O]C(=O)OCC1CC1 + hydrogen atom, [H] | 109.7
- C-H: O=C(O)O[CH]C1CC1 + hydrogen atom, [H] | 97.0
- C-H: O=C(O)OC[C]1CC1 + hydrogen atom, [H] | 107.6
- C-H: O=C(O)OCC1[CH]C1 + hydrogen atom, [H] | 109.0

FC(F)(F)Oc1snc2c1COCC2

- C-F: fluorine atom, [F] + F[C](F)Oc1snc2c1COCC2 | 127.6
- C-O: F[C](F)F + [O]c1snc2c1COCC2 | 69.8
- C-O: [O]C(F)(F)F + [c]1snc2c1COCC2 | 108.7
- C-H: FC(F)(F)Oc1snc2c1[CH]OCC2 + hydrogen atom, [H] | 84.6
- C-H: FC(F)(F)Oc1snc2c1CO[CH]C2 + hydrogen atom, [H] | 97.4
- C-H: FC(F)(F)Oc1snc2c1COC[CH]2 + hydrogen atom, [H] | 89.5

O=C1CC(F)CN1C(F)(F)F

- C-F: O=C1C[CH]CN1C(F)(F)F + fluorine atom, [F] | 111.8
- C-N: O=C1CC(F)C[N]1 + F[C](F)F | 101.1
- C-F: O=C1CC(F)CN1[C](F)F + fluorine atom, [F] | 124.9
- C-H: O=C1[CH]C(F)CN1C(F)(F)F + hydrogen atom, [H] | 98.0
- C-H: O=C1C[C](F)CN1C(F)(F)F + hydrogen atom, [H] | 100.7
- C-H: O=C1CC(F)[CH]N1C(F)(F)F + hydrogen atom, [H] | 94.9